**Electron affinities of radicals (calculated, gas phase, 298.15 K, ±0.5 kcal/mol)**

radical: anion, electron affinity (kcal/mol)
- [NH]C(=O)CCO[N+](=O)[O-]: [NH-]C(=O)CCO[N+](=O)[O-], 76.5